Calculated tautomeric equilibria (gas phase, 298.15 K, from a machine-learned potential, ±0.018 eV)

| tautomer A | tautomer B | ΔH (A to B) (eV) | ΔG (A to B) (eV) |
| --- | --- | --- | --- |
| [O-][NH+](O)c1ccc(O)o1 | O=C1CCC([N+](=O)[O-])O1 | -2.126 | -2.081 |
| O=C1CCC(=[N+]([O-])O)O1 | O=C1CCC([N+](=O)[O-])O1 | -0.703 | -0.668 |
| O=[N+]([O-])C1CC=C(O)O1 | O=C1CCC([N+](=O)[O-])O1 | -1.011 | -1.002 |
| O=C1CC=C([NH+]([O-])O)O1 | O=C1CCC([N+](=O)[O-])O1 | -1.655 | -1.633 |
| C#CCC(=CO)COC | C#CCC(C=O)COC | -0.270 | -0.297 |